Distorted molecules, computed positions (Å) and forces (eV/Å, ±0.009). Atoms in the order of the SMILES, hydrogens last

**F/C=C(\Cc1ccccc1)C1CC1**

Energy above the relaxed shape: 8.47 eV

{"atoms": ["F", "C", "C", "C", "C", "C", "C", "C", "C", "C", "C", "C", "C", "H", "H", "H", "H", "H", "H", "H", "H", "H", "H", "H", "H", "H"],
 "positions": [[-2.48, -0.79, -2.23], [-1.21, -0.94, -2.13], [-0.22, -0.26, -1.39], [-0.72, 0.9, -0.67], [-0.58, 0.9, 0.89], [0.36, 1.55, 1.5], [0.4, 1.4, 2.86], [-0.47, 0.59, 3.54], [-1.31, 0.0, 2.96], [-1.47, 0.07, 1.53], [0.85, -0.87, -1.0], [2.01, -0.28, -2.13], [1.72, -1.66, -2.34], [-0.95, -1.96, -2.49], [-0.11, 1.65, -1.08], [-1.7, 1.35, -1.04], [0.85, 2.05, 0.84], [1.18, 1.81, 3.28], [-0.33, 0.46, 4.61], [-2.16, -0.74, 3.36], [-2.46, -0.57, 0.97], [1.21, -1.18, -0.19], [1.85, 0.54, -2.82], [2.92, -0.03, -1.59], [2.36, -2.45, -1.9], [0.89, -2.11, -3.34]],
 "forces": [[-2.6, 1.91, -0.3], [5.12, -2.76, 1.29], [-12.24, 0.1, -2.03], [-1.26, 2.71, 0.91], [-5.76, -4.28, -5.57], [-1.13, -1.39, 5.3], [-0.76, -0.16, -2.59], [10.12, 6.57, 8.62], [-14.56, -10.25, -8.84], [-2.28, -1.26, 0.1], [7.45, -1.01, -10.16], [1.34, 0.93, 2.53], [-4.09, -2.87, -0.69], [-0.09, 1.16, 0.06], [1.58, 1.85, -0.07], [0.72, -1.45, 0.79], [4.45, 3.89, -2.98], [3.86, 2.3, 2.96], [0.05, 0.23, 0.06], [2.14, 1.64, 0.06], [3.43, 2.13, 1.65], [2.54, -1.83, 6.53], [-1.05, -0.21, -0.06], [0.5, -0.41, -0.12], [-0.49, 0.82, -0.75], [3.01, 1.64, 3.29]]}

**N#CC[C@@H]1CC[C@@H](C(F)F)C1=O**

Energy above the relaxed shape: 1.34 eV

{"atoms": ["N", "C", "C", "C", "C", "C", "C", "C", "F", "F", "C", "O", "H", "H", "H", "H", "H", "H", "H", "H", "H"],
 "positions": [[-0.37, -3.44, 1.29], [0.19, -2.86, 0.4], [0.83, -2.28, -0.6], [0.84, -0.77, -0.5], [1.22, -0.1, 0.86], [0.48, 1.27, 0.85], [-0.86, 0.94, 0.15], [-1.66, 2.05, -0.45], [-0.86, 2.62, -1.39], [-1.91, 3.06, 0.4], [-0.71, -0.23, -0.71], [-1.43, -0.65, -1.52], [0.5, -2.53, -1.62], [1.87, -2.58, -0.66], [1.35, -0.27, -1.34], [0.85, -0.65, 1.65], [2.26, 0.05, 0.94], [0.36, 1.79, 1.81], [1.0, 2.0, 0.25], [-1.54, 0.59, 1.02], [-2.53, 1.82, -0.94]],
 "forces": [[1.79, 2.1, -2.82], [-4.73, -5.1, 6.98], [3.83, 3.06, -4.96], [-2.18, 1.83, 0.47], [-0.91, 1.32, -2.54], [-0.19, 0.13, -1.1], [-2.14, 0.15, 4.03], [2.65, 1.42, -0.28], [0.39, 0.18, -0.8], [-0.25, 0.0, 1.02], [4.8, 0.4, 1.25], [-2.45, -1.33, -2.16], [-0.59, -0.17, 0.37], [0.3, -0.4, 0.36], [-0.02, -0.51, 0.45], [-0.6, -1.47, 1.8], [1.32, 0.04, 0.3], [-0.12, -0.68, -0.05], [0.32, -0.02, -0.33], [0.84, 0.17, -1.22], [-2.06, -1.1, -0.78]]}